**Geometry, computed (isolated molecules, Å, at the energy minimum)**

23
C6H12O3S2
H 1.276 1.113 1.206
H 2.474 -0.605 0.137
H 0.905 -2.667 0.289
H -1.765 1.809 1.339
H 0.355 -0.775 -2.052
S -1.622 -2.421 1.550
O -0.128 -0.310 1.157
C 1.026 -1.229 -1.322
H -1.499 -0.887 -0.279
H -0.301 -2.909 -0.979
S -0.208 1.827 -0.428
O -1.130 1.205 -1.339
H -2.614 -1.573 1.839
C 0.732 0.548 0.449
H -0.471 3.028 1.584
C 1.706 -0.149 -0.491
C 0.234 -2.153 -0.406
O 0.741 2.787 -0.916
C -1.148 2.569 0.870
C -0.771 -1.343 0.389
H 2.192 0.601 -1.115
H 1.779 -1.794 -1.871
H -1.763 3.326 0.388

Structure: CS(=O)(=O)[C@@H]1CCC[C@@H](S)O1

23
C6H12O3S2
S -3.231 -0.441 -0.473
C 1.132 -1.015 0.584
H 0.456 -2.678 1.782
H -0.117 2.056 -2.198
O 1.892 0.131 -2.148
O 2.810 1.548 -0.326
H 1.297 -1.632 -0.301
H 0.524 1.035 0.960
H -3.429 0.879 -0.552
H 1.434 2.932 -2.394
C -1.253 -1.734 0.858
C 0.769 2.429 -1.696
H 0.516 3.089 -0.871
H -1.759 0.326 1.248
H -1.229 -2.395 -0.011
H -2.003 -2.113 1.552
C -1.657 -0.347 0.390
H 0.054 -1.105 2.446
H 2.090 -0.861 1.079
C 0.575 0.320 0.129
O -0.683 0.194 -0.499
C 0.122 -1.676 1.516
S 1.689 1.059 -1.077

Structure: CS(=O)(=O)[C@@H]1CCC[C@H](S)O1

32
C12H16O3S
C -1.589 2.010 -0.983
H 2.519 -3.031 3.705
C -0.684 -0.441 0.256
H -2.280 -0.125 1.647
O -0.174 2.331 -3.789
C -0.622 1.015 -1.598
C 0.740 -3.135 2.509
C 1.678 0.615 -3.127
H -3.143 1.974 0.515
C 2.196 -1.221 2.594
C -2.497 1.268 -0.006
O 0.134 0.320 -0.640
C 1.879 -2.512 3.006
H -1.257 -1.170 -0.334
H -0.959 -2.957 1.208
H 0.491 -4.140 2.819
H 1.624 0.448 1.364
C 1.375 -0.552 1.693
C -1.654 0.478 0.988
O 1.273 2.830 -1.832
H 1.133 -0.143 -3.683
H -1.148 0.316 -2.262
H -3.147 0.584 -0.558
H 2.411 1.102 -3.766
H 3.083 -0.735 2.974
H -1.008 2.770 -0.459
H -1.070 1.156 1.615
S 0.558 1.886 -2.638
H -2.160 2.497 -1.773
C -0.078 -2.467 1.603
H 2.145 0.201 -2.239
C 0.233 -1.174 1.192

Structure: CS(=O)(=O)[C@@H]1CCC[C@H](c2ccccc2)O1

22
C6H12O3S
H 1.968 -0.756 -1.853
C 2.335 -0.346 0.247
H -1.825 0.489 -2.445
H 1.178 -1.881 -0.732
H 0.465 1.495 1.201
H 2.675 0.666 0.021
C -0.492 -0.088 0.152
S -1.950 0.923 -0.141
H -3.476 0.880 -1.868
H 1.303 -1.381 1.825
H -0.398 0.360 2.245
O -2.879 0.590 0.902
H 2.126 0.075 2.362
C 1.463 -0.834 -0.893
C 1.539 -0.350 1.548
C 0.246 0.440 1.370
H -2.797 -0.745 -1.572
O -1.542 2.283 -0.330
C -2.569 0.312 -1.675
H -0.868 -1.105 0.330
H 3.215 -0.985 0.326
O 0.282 -0.043 -1.019

Structure: CS(=O)(=O)[C@@H]1CCCCO1

20
C6H11BrOS
H 1.979 2.115 -0.536
H -0.526 1.445 1.419
C -0.856 -0.688 1.244
C -1.180 -1.255 -1.134
H -0.475 -0.991 2.219
H -1.924 -0.486 1.352
C -0.166 0.602 0.830
C -0.648 -1.771 0.193
Br 1.279 -0.308 -2.293
O -0.489 0.999 -0.505
H -1.171 -2.683 0.479
H -1.037 -1.969 -1.941
H -1.024 0.540 -2.348
H 3.214 2.118 0.739
H -2.252 -1.059 -1.042
S 1.612 0.445 1.150
C 2.149 2.047 0.535
H 0.412 -2.010 0.100
H 1.631 2.852 1.053
C -0.529 0.058 -1.513

Structure: CS[C@@H]1CCC[C@H](Br)O1

27
C9H16OS
H -0.780 0.687 -3.225
C 2.010 0.100 2.484
H -3.636 0.661 0.234
H -0.156 0.432 2.856
C 0.682 0.065 0.280
H 2.178 1.150 2.293
C 1.674 0.065 -0.872
H -1.364 1.157 -0.874
O -0.536 -0.562 -0.120
C 1.186 -0.662 1.485
H -4.533 -0.842 -0.048
S -2.725 -0.672 -1.556
H 0.943 1.813 -1.887
C -3.541 -0.404 0.027
C 0.610 -0.329 2.827
H 1.457 -1.694 1.308
H 1.745 0.669 -2.950
H 2.592 0.564 -0.557
H 0.484 -1.130 3.540
C 1.073 0.747 -2.095
H 2.832 -0.411 2.961
H 1.923 -0.974 -1.106
H 0.463 1.107 0.564
C -1.159 0.124 -1.190
H -0.155 -0.901 -2.766
C -0.282 0.131 -2.431
H -2.983 -0.892 0.820

Structure: CS[C@@H]1CCC[C@H](C2CC2)O1